**Conformers, calculated (gas phase, atoms numbered as in the SMILES, hydrogens last, from a machine-learned potential, ±0.004 eV)**

**CC(CC(N)=O)CC(N)=O**

conformer	shape	energy above the lowest (eV)
1	C1-C2-C3-C4 -175°; C2-C3-C4-N5 -103°; C3-C4-N5-H17 172°; C1-C2-C7-C8 -63°; C2-C7-C8-N9 105°; hydrogen bond N5-H···O10 2.05 Å	0.000
2	C1-C2-C3-C4 60°; C2-C3-C4-N5 93°; C3-C4-N5-H17 -176°; C1-C2-C7-C8 177°; C2-C7-C8-N9 -92°; hydrogen bond N5-H···O10 1.99 Å	0.010
3	C1-C2-C3-C4 -170°; C2-C3-C4-N5 -171°; C3-C4-N5-H17 -177°; C1-C2-C7-C8 91°; C2-C7-C8-N9 79°; hydrogen bond N9-H···O6 2.16 Å	0.069

**C[C@H](CC1CC1)CC(F)(F)F**

conformer	shape	energy above the lowest (eV)
1	C1-C2-C3-C4 174°; C2-C3-C4-C5 94°; C1-C2-C7-C8 -64°; C2-C7-C8-F9 71°	0.000
2	C1-C2-C3-C4 64°; C2-C3-C4-C5 149°; C1-C2-C7-C8 -64°; C2-C7-C8-F9 -168°	0.009
3	C1-C2-C3-C4 -61°; C2-C3-C4-C5 -161°; C1-C2-C7-C8 -162°; C2-C7-C8-F9 54°	0.014
4	C1-C2-C3-C4 62°; C2-C3-C4-C5 -93°; C1-C2-C7-C8 -65°; C2-C7-C8-F9 -169°	0.015
5	C1-C2-C3-C4 -64°; C2-C3-C4-C5 -161°; C1-C2-C7-C8 -66°; C2-C7-C8-F9 70°	0.022

**C[C@H](CC=O)CC(F)(F)F**

conformer	shape	energy above the lowest (eV)
1	C1-C2-C3-C4 69°; C2-C3-C4-O5 7°; C1-C2-C6-C7 -167°; C2-C6-C7-F8 171°	0.000
2	C1-C2-C3-C4 172°; C2-C3-C4-O5 -9°; C1-C2-C6-C7 73°; C2-C6-C7-F8 -54°	0.011
3	C1-C2-C3-C4 71°; C2-C3-C4-O5 7°; C1-C2-C6-C7 -63°; C2-C6-C7-F8 -169°	0.019
4	C1-C2-C3-C4 -64°; C2-C3-C4-O5 -4°; C1-C2-C6-C7 -70°; C2-C6-C7-F8 70°	0.029
5	C1-C2-C3-C4 62°; C2-C3-C4-O5 -122°; C1-C2-C6-C7 -169°; C2-C6-C7-F8 170°	0.035